# Enthalpies of isomers (calculated, gas phase, 298.15 K)

## C4H6O2 (±0.013 eV)

| isomer | ΔH relative to the lowest isomer listed (eV) |
| --- | --- |
| O[C@@H]1C=COC1 | 0.000 |
| CC#CCOO | 3.426 |
| C#CCCOO | 3.503 |
| C#CCOOC | 3.934 |

## C14H17ClN2O3 (±0.04 eV)

| isomer | ΔH relative to the lowest isomer listed (eV) |
| --- | --- |
| COC(=O)[C@@H]1[C@@H]2N[C@@H]2[C@H]1N(C)c1ccc(CO)cc1Cl | 0.000 |
| O=[N+]([O-])[C@@H]1C[C@@H]2CCC[C@H](OCc3ccncc3)[C@@]21Cl | 1.135 |

## C10H16ClFN2O4S (±0.013 eV)

| isomer | ΔH relative to the lowest isomer listed (eV) |
| --- | --- |
| CC(C)OC(=O)N1C[C@@](C=O)(CN)[C@@H](O)S[C@@]1(F)Cl | 0.000 |
| CC(C)OC(=O)N1C[C@@](C=O)(CN)[C@H](O)S[C@]1(F)Cl | 0.037 |
| CC(C)OC(=O)N1C[C@@](C=O)(CN)[C@H](O)S[C@@]1(F)Cl | 0.161 |
| CC(C)OC(=O)N1C[C@@](C=O)(CN)[C@@H](O)S[C@]1(F)Cl | 0.199 |

## C8H8ClN3O3 (±0.03 eV)

| isomer | ΔH relative to the lowest isomer listed (eV) |
| --- | --- |
| COC(=O)c1cc(NC(C)=O)nc(Cl)n1 | 0.000 |
| O=C(NCCl)Nc1ccc([N+](=O)[O-])cc1 | 2.617 |

## C5H6ClNO2 (±0.018 eV)

| isomer | ΔH relative to the lowest isomer listed (eV) |
| --- | --- |
| CC(=O)NCC(Cl)=C=O | 0.000 |
| C=C(/C=C/CCl)[N+](=O)[O-] | 3.032 |
| O=[N+]([O-])[C@@H]1C=C(CCl)C1 | 3.300 |
| O=[N+]([O-])C1=C[C@@H](CCl)C1 | 3.382 |
| O=[N+]([O-])/C(=C/Cl)C1CC1 | 3.447 |

## C11H12N2O (±0.01 eV)

| isomer | ΔH relative to the lowest isomer listed (eV) |
| --- | --- |
| N#CC/C=C\OCc1ccc(N)cc1 | 0.000 |
| N#CC/C=C/OCc1ccc(N)cc1 | 0.017 |

## C7H14S (±0.016 eV)

| isomer | ΔH relative to the lowest isomer listed (eV) |
| --- | --- |
| C[C@@H]1CCC[C@H](S)C1 | 0.000 |
| C=C[C@@H](C)CCSC | 1.041 |
| CC[C@@H]1CC[C@H]1SC | 1.125 |
| CSC[C@@H](C)C1CC1 | 1.284 |

## C5H9NO2S2 (±0.009 eV)

| isomer | ΔH relative to the lowest isomer listed (eV) |
| --- | --- |
| CS/C=N/C(=O)C[S@@](C)=O | 0.000 |
| CS/C=N\C(=O)C[S@@](C)=O | 0.163 |